Computed vibrations (gas phase, harmonic)

C#C/C=C\C=C\C(C)(C)C, C10H14

Frequencies (harmonic, cm-1): 34, 74, 107, 164, 170, 235, 277, 281, 295, 306, 322, 349, 364, 438, 448, 527, 558, 613, 651, 694, 764, 786, 875, 937, 946, 950, 962, 964, 969, 1017, 1050, 1050, 1134, 1212, 1243, 1254, 1306, 1316, 1338, 1397, 1402, 1425, 1433, 1486, 1491, 1494, 1510, 1510, 1526, 1625, 1693, 2151, 3025, 3026, 3032, 3101, 3104, 3108, 3108, 3111, 3112, 3113, 3164, 3182, 3190, 3462
Zero-point energy: 5.639 eV
Entropy at 298.15 K (vibrations below 60 cm^-1 counted as 60): 438.7 J/(mol K)
Rotational constants (GHz): 2.655, 0.576, 0.527

C#Cc1cnc2c(c1)CCN(/C=N/[C@H]1CC[C@@H](F)N1)C2, C15H17FN4

Frequencies (harmonic, cm-1): 15, 28, 39, 73, 75, 92, 125, 165, 171, 184, 272, 282, 289, 327, 371, 393, 404, 412, 420, 437, 445, 464, 497, 524, 532, 579, 619, 627, 631, 638, 667, 708, 722, 737, 762, 798, 852, 860, 896, 921, 928, 930, 954, 961, 970, 985, 999, 1008, 1024, 1064, 1083, 1100, 1116, 1151, 1179, 1193, 1204, 1207, 1215, 1238, 1244, 1259, 1277, 1295, 1298, 1308, 1322, 1342, 1362, 1364, 1372, 1377, 1396, 1399, 1417, 1431, 1453, 1472, 1476, 1482, 1486, 1491, 1498, 1502, 1599, 1642, 1698, 2168, 2958, 3033, 3039, 3042, 3051, 3073, 3076, 3089, 3107, 3110, 3128, 3142, 3143, 3183, 3184, 3462, 3595
Zero-point energy: 8.270 eV
Entropy at 298.15 K (vibrations below 60 cm^-1 counted as 60): 559.5 J/(mol K)
Rotational constants (GHz): 0.782, 0.138, 0.130

C=C(C)/C=C/OCc1ccc([N+](=O)[O-])cc1, C12H13NO3

Frequencies (harmonic, cm-1): 22, 28, 47, 56, 94, 139, 168, 180, 224, 239, 254, 316, 318, 342, 416, 418, 448, 477, 510, 520, 533, 604, 637, 670, 697, 713, 752, 810, 845, 853, 862, 873, 878, 895, 959, 983, 992, 1001, 1009, 1034, 1042, 1061, 1067, 1122, 1134, 1193, 1197, 1232, 1297, 1308, 1327, 1342, 1357, 1366, 1386, 1396, 1417, 1448, 1452, 1492, 1498, 1507, 1535, 1586, 1652, 1656, 1660, 1698, 3032, 3033, 3094, 3099, 3134, 3147, 3178, 3185, 3207, 3217, 3235, 3236, 3238
Zero-point energy: 6.278 eV
Entropy at 298.15 K (vibrations below 60 cm^-1 counted as 60): 515.3 J/(mol K)
Rotational constants (GHz): 0.886, 0.254, 0.229